Calculated heats of reaction (gas phase, 298.15 K, ±0.5 kcal/mol):

| reaction | type | reaction enthalpy (kcal/mol) | ΔG (kcal/mol) |
| --- | --- | --- | --- |
| C=CCNC=C[SiH3] + methane, C = ethylene, C=C + CCNC=C[SiH3] | exchange of groups with methane | 4.3 | 3.4 |